## Conformers (computed, isolated molecules, atoms numbered as in the SMILES, hydrogens last, machine-learned potential, ±0.1 kcal/mol)

### C[Si](C)(C)[C@H]1CCC=C[C@@H]1c1ccc(F)cc1

conformer: shape | relative energy (kcal/mol)
1: C1-Si2-C5-C6 41°; C9-C10-C11-C12 -63° | 0.00
2: C1-Si2-C5-C6 -82°; C9-C10-C11-C12 -30° | 0.87
3: C1-Si2-C5-C6 108°; C9-C10-C11-C12 107° | 2.71

### CP(C)C[Si@](C)(CC#N)Cc1cncc(N)c1[Si](C)(C)C

1: C1-P2-C4-Si5 -89°; P2-C4-Si5-C6 50°; C4-Si5-C7-C8 -60°; C4-Si5-C10-C11 -174°; Si5-C10-C11-C12 -88° | 0.00
2: C1-P2-C4-Si5 -180°; P2-C4-Si5-C6 118°; C4-Si5-C7-C8 160°; C4-Si5-C10-C11 56°; Si5-C10-C11-C12 -84° | 0.86
3: C1-P2-C4-Si5 -179°; P2-C4-Si5-C6 122°; C4-Si5-C7-C8 163°; C4-Si5-C10-C11 52°; Si5-C10-C11-C12 -82° | 1.14
4: C1-P2-C4-Si5 -170°; P2-C4-Si5-C6 66°; C4-Si5-C7-C8 -173°; C4-Si5-C10-C11 -36°; Si5-C10-C11-C12 -73° | 1.60
5: C1-P2-C4-Si5 -82°; P2-C4-Si5-C6 -43°; C4-Si5-C7-C8 59°; C4-Si5-C10-C11 74°; Si5-C10-C11-C12 -81° | 1.87

### CO[C@H](Oc1cnnnc1)c1ncnc2ncc(NC(C)=O)nc12

1: C1-O2-C3-O4 63°; O2-C3-O4-C5 69°; C3-O4-C5-C6 174°; O2-C3-C11-N12 89°; C17-C18-N19-C20 2° | 0.00
2: C1-O2-C3-O4 -171°; O2-C3-O4-C5 -56°; C3-O4-C5-C6 -121°; O2-C3-C11-N12 -129°; C17-C18-N19-C20 -12° | 0.00
3: C1-O2-C3-O4 -71°; O2-C3-O4-C5 161°; C3-O4-C5-C6 7°; O2-C3-C11-N12 -119°; C17-C18-N19-C20 -1° | 0.70
4: C1-O2-C3-O4 -66°; O2-C3-O4-C5 -57°; C3-O4-C5-C6 8°; O2-C3-C11-N12 20°; C17-C18-N19-C20 -5° | 0.76
5: C1-O2-C3-O4 -164°; O2-C3-O4-C5 68°; C3-O4-C5-C6 -1°; O2-C3-C11-N12 -118°; C17-C18-N19-C20 -1° | 1.55

### CC(=O)CC(CO)CO

1: C1-C2-C4-C5 -121°; C2-C4-C5-C6 64°; C4-C5-C6-O7 -57°; C5-C6-O7-H18 -59°; C4-C5-C8-O9 77°; hydrogen bond O7-H···O9 2.04 Å; hydrogen bond O9-H···O3 1.86 Å | 0.00
2: C1-C2-C4-C5 175°; C2-C4-C5-C6 -69°; C4-C5-C6-O7 -63°; C5-C6-O7-H18 179°; C4-C5-C8-O9 52°; hydrogen bond O9-H···O7 2.01 Å | 2.14
3: C1-C2-C4-C5 -155°; C2-C4-C5-C6 -172°; C4-C5-C6-O7 -65°; C5-C6-O7-H18 -177°; C4-C5-C8-O9 49°; hydrogen bond O9-H···O7 2.04 Å | 2.41
4: C1-C2-C4-C5 -118°; C2-C4-C5-C6 -177°; C4-C5-C6-O7 -66°; C5-C6-O7-H18 -178°; C4-C5-C8-O9 50°; hydrogen bond O9-H···O7 2.03 Å | 2.63
5: C1-C2-C4-C5 -96°; C2-C4-C5-C6 -52°; C4-C5-C6-O7 -48°; C5-C6-O7-H18 78°; C4-C5-C8-O9 -57°; hydrogen bond O7-H···O3 2.09 Å | 2.78

### N[C@H]1CC(=O)N(c2ccccc2)C1

1: H14-N1-C2-C3 62°; C4-N6-C7-C8 -164° | 0.00
2: H14-N1-C2-C3 -55°; C4-N6-C7-C8 -158° | 0.00
3: H14-N1-C2-C3 -49°; C4-N6-C7-C8 159° | 0.03
4: H14-N1-C2-C3 -63°; C4-N6-C7-C8 -24° | 0.31

### CS[C@H](C=O)Cc1ccc(F)cc1

1: C1-S2-C3-C4 68°; S2-C3-C4-O5 -102°; S2-C3-C6-C7 -167°; C3-C6-C7-C8 -92° | 0.00
2: C1-S2-C3-C4 -69°; S2-C3-C4-O5 101°; S2-C3-C6-C7 -179°; C3-C6-C7-C8 -100° | 0.84
3: C1-S2-C3-C4 66°; S2-C3-C4-O5 -107°; S2-C3-C6-C7 -65°; C3-C6-C7-C8 -80° | 0.92
4: C1-S2-C3-C4 -71°; S2-C3-C4-O5 102°; S2-C3-C6-C7 -69°; C3-C6-C7-C8 -78° | 1.30
5: C1-S2-C3-C4 52°; S2-C3-C4-O5 -131°; S2-C3-C6-C7 48°; C3-C6-C7-C8 -94° | 1.50